Calculated vibrations (isolated molecules, harmonic):

**CC(=O)[C@H](O)/C=C/Oc1ccccc1, C11H12O3**

Vibrational wavenumbers, cm⁻¹: 24, 40, 56, 69, 79, 104, 198, 217, 254, 295, 302, 357, 412, 421, 467, 489, 518, 528, 570, 621, 628, 657, 704, 769, 820, 832, 840, 879, 912, 961, 982, 983, 1001, 1018, 1025, 1044, 1099, 1109, 1144, 1162, 1173, 1190, 1216, 1257, 1275, 1281, 1324, 1336, 1355, 1377, 1400, 1433, 1471, 1482, 1492, 1530, 1641, 1648, 1726, 1771, 2984, 3052, 3123, 3154, 3167, 3185, 3186, 3194, 3204, 3210, 3215, 3693
Zero-point energy: 546 kJ/mol
Entropy at 298.15 K (vibrations below 60 cm^-1 counted as 60): 491.2 J/(mol K)
Rotational constants (GHz): 2.082, 0.250, 0.233

**CC(=O)[C@H](O)/C=C/c1ccc(C#N)cc1, C12H11NO2**

Vibrational wavenumbers, cm⁻¹: 17, 42, 60, 66, 108, 130, 146, 164, 217, 237, 289, 331, 382, 406, 411, 457, 470, 500, 531, 552, 554, 610, 657, 675, 730, 766, 796, 842, 848, 870, 884, 974, 980, 989, 990, 1006, 1038, 1042, 1129, 1172, 1197, 1215, 1225, 1231, 1265, 1290, 1324, 1329, 1349, 1366, 1398, 1425, 1442, 1476, 1487, 1547, 1604, 1657, 1705, 1775, 2278, 2961, 3048, 3122, 3162, 3166, 3181, 3188, 3193, 3210, 3211, 3694
Zero-point energy: 531 kJ/mol
Entropy at 298.15 K (vibrations below 60 cm^-1 counted as 60): 504.3 J/(mol K)
Rotational constants (GHz): 1.906, 0.214, 0.198

**CC(=O)/C=C/[C@H](O)C(F)F, C6H8F2O2**

Vibrational wavenumbers, cm⁻¹: 36, 73, 82, 123, 143, 152, 222, 262, 318, 370, 410, 432, 495, 559, 572, 599, 692, 839, 908, 958, 994, 1018, 1047, 1088, 1129, 1152, 1172, 1198, 1240, 1293, 1319, 1340, 1382, 1398, 1423, 1439, 1473, 1483, 1696, 1762, 3010, 3042, 3110, 3116, 3169, 3182, 3199, 3839
Zero-point energy: 359 kJ/mol
Entropy at 298.15 K (vibrations below 60 cm^-1 counted as 60): 433.1 J/(mol K)
Rotational constants (GHz): 2.872, 0.579, 0.503

**CC(=O)/C=C/[C@H](O)C(N)=O, C6H9NO3**

Vibrational wavenumbers, cm⁻¹: 39, 52, 76, 138, 147, 152, 260, 279, 315, 341, 371, 466, 499, 512, 546, 580, 594, 650, 728, 812, 838, 920, 1009, 1012, 1049, 1101, 1123, 1156, 1233, 1278, 1283, 1316, 1353, 1385, 1400, 1451, 1479, 1488, 1629, 1691, 1741, 1770, 3007, 3049, 3121, 3162, 3168, 3173, 3604, 3666, 3740
Zero-point energy: 394 kJ/mol
Entropy at 298.15 K (vibrations below 60 cm^-1 counted as 60): 436.5 J/(mol K)
Rotational constants (GHz): 2.651, 0.616, 0.566